Conformers (calculated, isolated molecules, atoms numbered as in the SMILES, hydrogens last, ±0.1 kcal/mol)

C=C(C)[C@@H](C=O)/C=C\C(F)F

conformer: shape | relative energy (kcal/mol)
1: C1-C2-C4-C5 103°; C2-C4-C5-O6 111°; C2-C4-C7-C8 77°; C7-C8-C9-F10 -124° | 0.00
2: C1-C2-C4-C5 109°; C2-C4-C5-O6 115°; C2-C4-C7-C8 69°; C7-C8-C9-F10 175° | 0.41
3: C1-C2-C4-C5 -29°; C2-C4-C5-O6 118°; C2-C4-C7-C8 104°; C7-C8-C9-F10 -13° | 1.08
4: C1-C2-C4-C5 -114°; C2-C4-C5-O6 -104°; C2-C4-C7-C8 111°; C7-C8-C9-F10 -121° | 1.16
5: C1-C2-C4-C5 115°; C2-C4-C5-O6 123°; C2-C4-C7-C8 -177°; C7-C8-C9-F10 -152° | 1.16

C=C(C)[C@@H](C=O)/C=C/C1CCC1

1: C1-C2-C4-C5 103°; C2-C4-C5-O6 110°; C2-C4-C7-C8 105°; C7-C8-C9-C10 -129° | 0.00
2: C1-C2-C4-C5 -29°; C2-C4-C5-O6 115°; C2-C4-C7-C8 107°; C7-C8-C9-C10 -128° | 0.03
3: C1-C2-C4-C5 -114°; C2-C4-C5-O6 -106°; C2-C4-C7-C8 119°; C7-C8-C9-C10 -129° | 0.07
4: C1-C2-C4-C5 101°; C2-C4-C5-O6 106°; C2-C4-C7-C8 104°; C7-C8-C9-C10 105° | 1.24